Heats of reaction, computed (isolated molecules, 298.15 K, machine-learned potential, ±3 kJ/mol)

| reaction | ΔH (kJ/mol) |
| --- | --- |
| aminomethylacetylene (C#CCN) + N#CCNC(=O)O → C#CCNC(=O)NCC#N + water (O) | -11 |
| C#CCNC(=O)NC + acetonitrile (CC#N) → C#CCNC(=O)NCC#N + methane (C) | 3 |
| C#CCNC(=O)NC(Cl)C#N + hydrogen chloride (Cl) → C#CCNC(=O)NCC#N + chlorine (ClCl) | 109 |
| C#CC(Cl)NC(=O)NCC#N + hydrogen chloride (Cl) → C#CCNC(=O)NCC#N + chlorine (ClCl) | 117 |
| C#CCNC(=O)NCC(N)=O → C#CCNC(=O)NCC#N + water (O) | 95 |
| C#CCNC(=O)NCC + hydrogen cyanide (C#N) → C#CCNC(=O)NCC#N + methane (C) | -22 |
| C=CCNC(=O)NCC#N → C#CCNC(=O)NCC#N + hydrogen ([H][H]) | 178 |
| C#CCNC(=O)O + N#CCN → C#CCNC(=O)NCC#N + water (O) | -6 |
| ON=CCCCOC(F)(F)F + water (O) → O=CCCCOC(F)(F)F + hydroxylamine (NO) | 50 |
| OC(O)CCCOC(F)(F)F → O=CCCCOC(F)(F)F + water (O) | 27 |
| O=CCC(Cl)COC(F)(F)F + hydrogen chloride (Cl) → O=CCCCOC(F)(F)F + chlorine (ClCl) | 116 |
| OCCCCOC(F)(F)F → O=CCCCOC(F)(F)F + hydrogen ([H][H]) | 69 |
| CN=CCCCOC(F)(F)F + water (O) → O=CCCCOC(F)(F)F + methylamine (CN) | 22 |
| propanal (CCC=O) + CCOC(F)(F)F → O=CCCCOC(F)(F)F + methane (C) | -11 |
| O=C(O)CCCOC(F)(F)F + water (O) → O=CCCCOC(F)(F)F + hydrogen peroxide (OO) | 371 |
| CCCC=O + COC(F)(F)F → O=CCCCOC(F)(F)F + methane (C) | -26 |
| CC1OCCC1CC=O + hydrogen ([H][H]) → CC1OCCC1CCO | -76 |
| CC1OCCC1CC(O)Cl + hydrogen chloride (Cl) → CC1OCCC1CCO + chlorine (ClCl) | 143 |
| CC1CCOC1C + ethanol (CCO) → CC1OCCC1CCO + methane (C) | -14 |
| OCCC1CCOC1CCl + hydrogen chloride (Cl) → CC1OCCC1CCO + chlorine (ClCl) | 114 |
| C=CC1CCOC1C + water (O) → CC1OCCC1CCO | -36 |
| acetylene (C#C) + CCC(=O)NO → C#CCC(=O)NO + methane (C) | -27 |
| propyne (C#CC) + CC(=O)NO → C#CCC(=O)NO + methane (C) | -4 |
| carboxymethylacetylene (C#CCC(=O)O) + hydroxylamine (NO) → C#CCC(=O)NO + water (O) | -22 |
| C#CC(Cl)C(=O)NO + hydrogen chloride (Cl) → C#CCC(=O)NO + chlorine (ClCl) | 90 |
| C=CCC(=O)NO → C#CCC(=O)NO + hydrogen ([H][H]) | 167 |
| O=C1CCCC(CO)N1 + hydrogen ([H][H]) → OCC1CCCC(O)N1 | -11 |
| OCC1CC(Cl)CC(O)N1 + hydrogen chloride (Cl) → OCC1CCCC(O)N1 + chlorine (ClCl) | 131 |
| C=C1CCCC(O)N1 + water (O) → OCC1CCCC(O)N1 | -21 |
| O=CC1CCCC(O)N1 + hydrogen ([H][H]) → OCC1CCCC(O)N1 | -80 |
| CC1CCCC(O)N1 + methanol (CO) → OCC1CCCC(O)N1 + methane (C) | -27 |
| OCC1(Cl)CCCC(O)N1 + hydrogen chloride (Cl) → OCC1CCCC(O)N1 + chlorine (ClCl) | 145 |
| OCC1CCC=CN1 + water (O) → OCC1CCCC(O)N1 | -46 |
| CCN(C)C + CCc1cccc(C)c1 → CCc1cccc(CCN(C)C)c1 + methane (C) | -12 |
| CCc1cc(CCN(C)C)cc([N+](=O)[O-])c1 + water (O) → CCc1cccc(CCN(C)C)c1 + nitric acid (O[N+](=O)[O-]) | 131 |
| CCc1cccc(CC)c1 + trimethylamine (CN(C)C) → CCc1cccc(CCN(C)C)c1 + methane (C) | -16 |
| CCc1ccc([N+](=O)[O-])c(CCN(C)C)c1 + water (O) → CCc1cccc(CCN(C)C)c1 + nitric acid (O[N+](=O)[O-]) | 123 |
| CCc1cccc(C(Cl)CN(C)C)c1 + hydrogen chloride (Cl) → CCc1cccc(CCN(C)C)c1 + chlorine (ClCl) | 123 |
| CCc1cccc(CCN(C)C)c1Cl + hydrogen chloride (Cl) → CCc1cccc(CCN(C)C)c1 + chlorine (ClCl) | 127 |
| CCc1cccc(CC(Cl)N(C)C)c1 + hydrogen chloride (Cl) → CCc1cccc(CCN(C)C)c1 + chlorine (ClCl) | 152 |
| CCc1cc(Cl)cc(CCN(C)C)c1 + hydrogen chloride (Cl) → CCc1cccc(CCN(C)C)c1 + chlorine (ClCl) | 125 |
| CC(C)[SiH2]OCc1cc(Cl)cs1 + hydrogen chloride (Cl) → CC(C)[SiH2]OCc1cccs1 + chlorine (ClCl) | 113 |
| CC(CCl)[SiH2]OCc1cccs1 + hydrogen chloride (Cl) → CC(C)[SiH2]OCc1cccs1 + chlorine (ClCl) | 123 |
| CC(C)(Cl)[SiH2]OCc1cccs1 + hydrogen chloride (Cl) → CC(C)[SiH2]OCc1cccs1 + chlorine (ClCl) | 136 |
| CC(C)[SiH2]OCc1cc([N+](=O)[O-])cs1 + water (O) → CC(C)[SiH2]OCc1cccs1 + nitric acid (O[N+](=O)[O-]) | 118 |
| CC(C)[SiH2]OCc1sccc1Cl + hydrogen chloride (Cl) → CC(C)[SiH2]OCc1cccs1 + chlorine (ClCl) | 115 |
| CO[SiH2]C(C)C + 2-methylthiophene (Cc1cccs1) → CC(C)[SiH2]OCc1cccs1 + methane (C) | -24 |
| CC(C)[SiH2]OCc1sccc1[N+](=O)[O-] + water (O) → CC(C)[SiH2]OCc1cccs1 + nitric acid (O[N+](=O)[O-]) | 114 |
| CN(C)CC=O + COc1cccc(C)c1 → COc1cccc(C(=O)CN(C)C)c1 + methane (C) | -44 |
| trimethylamine (CN(C)C) + COc1cccc(C(C)=O)c1 → COc1cccc(C(=O)CN(C)C)c1 + methane (C) | -7 |
| COc1cccc(C(O)(C#N)CN(C)C)c1 → COc1cccc(C(=O)CN(C)C)c1 + hydrogen cyanide (C#N) | 46 |
| COc1cccc(C(O)CN(C)C)c1 → COc1cccc(C(=O)CN(C)C)c1 + hydrogen ([H][H]) | 67 |
| COc1cccc(C(O)(CN(C)C)OC)c1 → COc1cccc(C(=O)CN(C)C)c1 + methanol (CO) | 47 |
| COc1cccc(C(O)(O)CN(C)C)c1 → COc1cccc(C(=O)CN(C)C)c1 + water (O) | 28 |
| COc1cccc(C(=O)CN(C)C)c1Cl + hydrogen chloride (Cl) → COc1cccc(C(=O)CN(C)C)c1 + chlorine (ClCl) | 99 |
| COc1ccc([N+](=O)[O-])c(C(=O)CN(C)C)c1 + water (O) → COc1cccc(C(=O)CN(C)C)c1 + nitric acid (O[N+](=O)[O-]) | 119 |
| C=CCC1(O)C=CCCC1 → C=CC=C(O)CC=C + ethylene (C=C) | 155 |
| C=CCC(O)CC=C → C=CC=C(O)CC=C + hydrogen ([H][H]) | 88 |
| C=CC=C(O)CCCO → C=CC=C(O)CC=C + water (O) | 43 |
| ethylene (C=C) + C=CC=C(O)CC → C=CC=C(O)CC=C + methane (C) | -23 |
| C=CCC(O)=CC(C)Br → C=CC=C(O)CC=C + hydrogen bromide (Br) | 66 |
| C=CCC(O)=CC1CC=CCC1 → C=CC=C(O)CC=C + 1,3-butadiene (C=CC=C) | 147 |
| C=CC=C(O)CC(C)Cl → C=CC=C(O)CC=C + hydrogen chloride (Cl) | 73 |
| propene (C=CC) + C=CC=C(C)O → C=CC=C(O)CC=C + methane (C) | -10 |
| N#CCC=CC(=O)CO + hydrogen chloride (Cl) → N#CCC=CC(=O)CCl + water (O) | -4 |
| CN=C(C=CCC#N)CCl + water (O) → N#CCC=CC(=O)CCl + methylamine (CN) | 12 |
| N#CCCC(Br)C(=O)CCl → N#CCC=CC(=O)CCl + hydrogen bromide (Br) | 63 |
| N#CCC=CC(O)(O)CCl → N#CCC=CC(=O)CCl + water (O) | 28 |
| N#CCCC(Cl)C(=O)CCl → N#CCC=CC(=O)CCl + hydrogen chloride (Cl) | 52 |
| N#CCC(Cl)CC(=O)CCl → N#CCC=CC(=O)CCl + hydrogen chloride (Cl) | 60 |
| hydrogen cyanide (C#N) + CCC=CC(=O)CCl → N#CCC=CC(=O)CCl + methane (C) | -32 |
| N#CC(Cl)C=CC(=O)CCl + hydrogen chloride (Cl) → N#CCC=CC(=O)CCl + chlorine (ClCl) | 91 |
| CC1(Cl)CC(=O)N(S(C)(=O)=O)C1 + hydrogen chloride (Cl) → CC1CC(=O)N(S(C)(=O)=O)C1 + chlorine (ClCl) | 130 |
| CC1CN(S(C)(=O)=O)C(=O)C1Cl + hydrogen chloride (Cl) → CC1CC(=O)N(S(C)(=O)=O)C1 + chlorine (ClCl) | 111 |